Computed enthalpies of isomers of C6H10O3 (gas phase, 298.15 K, from a machine-learned potential, ±0.4 kcal/mol)

| isomer | relative enthalpy (kcal/mol) |
| --- | --- |
| CO[C@H]1C[C@@H]1OC(C)=O | 22.2 |
| COC(=O)[C@H]1C[C@@H]1OC | 20.6 |
| CO[C@H]1C[C@@H]1CC(=O)O | 12.6 |
| COC[C@H]1C[C@@H]1C(=O)O | 10.1 |
| O=C(O)[C@H]1C[C@@H]1CCO | 0.4 |
| O=C(O)C[C@H]1C[C@@H]1CO | 0.0 |